# Computed reaction energies (isolated molecules, 298.15 K, ±0.4 to 0.7 kcal/mol)

reaction: reaction enthalpy (kcal/mol), ΔG (kcal/mol)
OCCOC(F)(F)F → O=CCOC(F)(F)F + [H][H] (hydrogen): 21.7, 12.3
OCCOC(F)(F)F + ClCl (chlorine) → OCC(Cl)OC(F)(F)F + Cl (hydrogen chloride): -28.8, -27.9
OCCOC(F)(F)F + C (methane) → CCO (ethanol) + COC(F)(F)F: 5.5, 3.1
OCCOC(F)(F)F + ClCl (chlorine) → OC(Cl)COC(F)(F)F + Cl (hydrogen chloride): -31.1, -30.3
OCCOC(F)(F)F → C=COC(F)(F)F + O (water): 9.7, -1.7
OCCOC(F)(F)F + C (methane) → CCOC(F)(F)F + CO (methanol): 5.3, 3.1
OCC[SiH3] + C (methane) → CCO (ethanol) + C[SiH3]: -0.1, -1.3
OCC[SiH3] → C=C[SiH3] + O (water): 9.1, -1.8
OCC[SiH3] → O=CC[SiH3] + [H][H] (hydrogen): 15.0, 6.2
OCC[SiH3] + C (methane) → CC[SiH3] + CO (methanol): 5.9, 4.0
OCC[SiH3] + ClCl (chlorine) → OC(Cl)C[SiH3] + Cl (hydrogen chloride): -34.9, -34.3
OCC[SiH3] + ClCl (chlorine) → OCC([SiH3])Cl + Cl (hydrogen chloride): -29.1, -28.5
OCCc1ccccc1 ((2-hydroxyethyl)benzene) + ClCl (chlorine) → OC(Cl)Cc1ccccc1 + Cl (hydrogen chloride): -34.2, -33.2
OCCc1ccccc1 ((2-hydroxyethyl)benzene) + C (methane) → CCc1ccccc1 (ethylbenzene) + CO (methanol): 6.8, 4.5
OCCc1ccccc1 ((2-hydroxyethyl)benzene) + ClCl (chlorine) → OCC(Cl)c1ccccc1 + Cl (hydrogen chloride): -30.2, -29.4
OCCc1ccccc1 ((2-hydroxyethyl)benzene) + C (methane) → CCO (ethanol) + Cc1ccccc1 (toluene): 3.8, 0.9
OCCc1ccccc1 ((2-hydroxyethyl)benzene) → O=CCc1ccccc1 + [H][H] (hydrogen): 18.4, 9.2
OCCc1ccccc1 ((2-hydroxyethyl)benzene) → C=Cc1ccccc1 (styrene) + O (water): 7.6, -3.7
OCCc1ccccc1 ((2-hydroxyethyl)benzene) + O[N+](=O)[O-] (nitric acid) → O=[N+]([O-])c1ccc(CCO)cc1 + O (water): -30.4, -29.2
OCCc1ccccc1 ((2-hydroxyethyl)benzene) + ClCl (chlorine) → OCCc1ccccc1Cl + Cl (hydrogen chloride): -29.7, -29.1
SCCBr + C (methane) → CBr (bromomethane) + CCS: 4.2, 3.1
SCCBr + ClCl (chlorine) → SCC(Cl)Br + Cl (hydrogen chloride): -26.4, -25.6
SCCBr + N (ammonia) → NCCS + Br (hydrogen bromide): 4.8, 5.7
SCCBr + ClCl (chlorine) → SC(Cl)CBr + Cl (hydrogen chloride): -26.2, -25.5
SCCBr + C (methane) → CCBr (bromoethane) + CS (methanethiol): 3.4, 1.6
SCCBr → C=CS + Br (hydrogen bromide): 16.6, 6.3
SCCBr + Cl (hydrogen chloride) → SCCCl + Br (hydrogen bromide): 2.3, 2.3